**Geometry, computed (isolated molecules, Å, at the energy minimum)**

43
C15H19N5O3S
H 0.84 -1.56 2.06
C -0.55 1.15 -1.41
C -1.11 2.22 -0.52
C -2.60 -3.98 2.34
H 1.68 -0.30 3.04
H 0.73 -0.57 -1.30
H -0.65 -3.65 1.48
C 2.57 3.21 -2.31
O 2.65 -1.53 -0.11
C 2.08 1.76 -0.66
C 1.63 2.24 -1.86
H -2.28 -4.71 3.07
H -1.38 0.63 -1.88
H -0.60 -2.42 -0.86
C -1.33 -1.73 -0.42
H -3.83 1.29 0.24
H 0.54 1.03 -3.26
H -0.17 2.61 -2.96
H 4.46 3.86 -1.33
H -4.04 -1.54 -0.06
C 0.35 1.78 -2.48
C -1.70 -3.39 1.46
H -0.51 3.11 -0.33
H -1.24 -0.10 0.77
C -2.20 -2.48 0.55
S 2.53 -0.47 0.85
C -3.57 -2.24 0.62
H 3.86 2.12 0.40
H -1.95 -1.33 -1.22
N 3.25 2.41 -0.35
N -2.25 2.25 0.06
C 1.79 -1.11 2.32
N -0.58 -0.70 0.30
C 1.38 0.78 0.22
O 3.72 0.24 1.28
C 3.56 3.28 -1.36
O -3.00 1.09 -0.20
H 0.97 1.25 1.12
N -3.91 -3.71 2.35
H 2.51 3.79 -3.21
N -4.40 -2.83 1.48
H 2.51 -1.84 2.69
C 0.25 0.11 -0.59

Structure: CS(=O)(=O)[C@H]1c2[nH]ccc2C[C@H](/C=N\O)[C@@H]1NCc1ccnnc1